Geometry and vibrations (calculated, gas phase, Å, at the energy minimum)

CS(=O)(=O)c1cc(Cl)nnc1/N=N/c1nnsn1, C6H4ClN7O2S2

22
C6H4ClN7O2S2
S -2.888 -1.736 4.253
S 2.067 -0.011 -0.211
H 1.867 2.269 0.315
N -2.827 -1.976 2.663
C 0.878 0.255 -2.657
H 1.872 0.375 -3.062
H 2.727 1.305 1.549
O 1.927 -1.231 0.520
N -0.902 -0.174 0.507
C 0.664 0.097 -1.313
C -0.660 -0.078 -0.888
H 0.940 1.211 1.448
Cl -0.095 0.421 -5.162
N -1.785 -1.005 0.800
N -1.500 0.111 -3.014
N -1.700 -0.049 -1.706
C 1.862 1.346 0.889
O 3.219 0.230 -1.026
C -0.265 0.243 -3.465
C -2.030 -1.041 2.192
N -1.879 -0.410 4.285
N -1.490 -0.150 3.085

Vibrational wavenumbers, cm⁻¹: 23, 36, 42, 58, 94, 111, 137, 146, 191, 204, 238, 252, 265, 317, 330, 344, 392, 437, 448, 480, 524, 532, 557, 580, 600, 621, 678, 707, 745, 767, 796, 825, 866, 887, 923, 946, 984, 988, 1025, 1090, 1113, 1176, 1193, 1219, 1238, 1326, 1349, 1355, 1382, 1389, 1454, 1468, 1471, 1552, 1567, 1599, 3057, 3162, 3181, 3224
Zero-point energy: 327 kJ/mol
Entropy at 298.15 K (vibrations below 60 cm^-1 counted as 60): 544.8 J/(mol K)
Rotational constants (GHz): 0.580, 0.167, 0.136

C=CS[C@@H](C=C)c1ccc(N)cc1, C11H13NS

26
C11H13NS
C -0.353 -0.645 -2.873
C -1.183 0.488 1.692
H 0.454 2.630 -2.609
H 0.536 1.785 -4.864
S 1.480 -0.184 1.570
C -0.411 -0.960 -1.522
H 0.322 -0.506 3.679
H 0.157 0.216 -5.255
H -2.306 -1.079 2.540
H 3.179 -1.628 3.423
H -0.555 -1.407 -3.615
H 2.096 -1.636 4.926
N -0.035 0.988 -4.638
C -0.227 -0.360 0.916
C -0.164 0.001 -0.546
C 0.152 1.295 -0.962
C 2.236 -1.378 3.887
H -2.831 0.635 2.997
C -2.156 -0.010 2.453
H -0.650 -1.973 -1.223
H -1.042 1.560 1.618
C 0.212 1.619 -2.308
H 0.366 2.060 -0.227
H -0.508 -1.409 1.012
C 1.269 -0.751 3.213
C -0.038 0.650 -3.283

Vibrational wavenumbers, cm⁻¹: 31, 54, 58, 82, 101, 139, 178, 204, 259, 280, 317, 344, 385, 409, 415, 435, 528, 537, 606, 626, 647, 660, 729, 740, 786, 822, 827, 841, 869, 909, 935, 948, 967, 972, 993, 1012, 1033, 1052, 1090, 1140, 1151, 1194, 1200, 1242, 1288, 1297, 1308, 1321, 1350, 1363, 1420, 1456, 1475, 1558, 1632, 1634, 1657, 1675, 1682, 3068, 3141, 3147, 3163, 3165, 3168, 3171, 3185, 3188, 3237, 3244, 3566, 3668
Zero-point energy: 556 kJ/mol
Entropy at 298.15 K (vibrations below 60 cm^-1 counted as 60): 487.8 J/(mol K)
Rotational constants (GHz): 1.519, 0.348, 0.320